## Effects of one substituent, calculated (gas phase, 298.15 K, ±2 kJ/mol)

### Bond dissociation enthalpy

substituent,molecule,product,bond dissociation enthalpy (kJ/mol)
hydroxymethyl,CC(CO)Cc1ccccc1,[CH2]C(CO)Cc1ccccc1 + [H],423.6
ethyl,CCC(C)Cc1ccccc1,[CH2]C(CC)Cc1ccccc1 + [H],425.3
acetyl,CC(=O)C(C)Cc1ccccc1,[CH2]C(Cc1ccccc1)C(C)=O + [H],425.8
methoxycarbonyl,COC(=O)C(C)Cc1ccccc1,[CH2]C(Cc1ccccc1)C(=O)OC + [H],428.5
ethynyl,C#CC(C)Cc1ccccc1,C#CC([CH2])Cc1ccccc1 + [H],429.8

### Proton affinity

substituent,molecule,product,proton affinity (kJ/mol)
methyl,CC(N)C(=O)OCN(C)C,CC([NH3+])C(=O)OCN(C)C,924.8
vinyl,C=CC(N)C(=O)OCN(C)C,C=CC([NH3+])C(=O)OCN(C)C,925.1
hydroxymethyl,CN(C)COC(=O)C(N)CO,CN(C)COC(=O)C([NH3+])CO,943.2
benzyl,CN(C)COC(=O)C(N)Cc1ccccc1,CN(C)COC(=O)C([NH3+])Cc1ccccc1,945.1
acetamido,CC(=O)NC(N)C(=O)OCN(C)C,CC(=O)NC([NH3+])C(=O)OCN(C)C,949.3